Bond dissociation enthalpies, calculated (gas phase, 298.15 K, machine-learned potential, ±0.02 eV):

**CC(=O)Nc1cccc(P(C)(C)=O)c1**

bond	radicals formed	bond dissociation enthalpy (eV)
C-C	[CH3] (methyl radical) + CP(C)(=O)c1cccc(N[C]=O)c1	3.828
C-N	C[C]=O (acetyl radical) + CP(C)(=O)c1cccc([NH])c1	3.648
C-N	CC([NH])=O + CP(C)(=O)c1c[c]ccc1	4.801
C-P	CC(=O)Nc1c[c]ccc1 + C[P](C)=O	4.256
C-P	CC(=O)Nc1cccc([P](C)=O)c1 + [CH3] (methyl radical)	3.712
C-H	[CH2]C(=O)Nc1cccc(P(C)(C)=O)c1 + [H] (hydrogen atom)	4.246
N-H	CC(=O)[N]c1cccc(P(C)(C)=O)c1 + [H] (hydrogen atom)	4.221
C-H	CC(=O)Nc1[c]ccc(P(C)(C)=O)c1 + [H] (hydrogen atom)	4.904
C-H	CC(=O)Nc1c[c]cc(P(C)(C)=O)c1 + [H] (hydrogen atom)	4.882
C-H	CC(=O)Nc1cc[c]c(P(C)(C)=O)c1 + [H] (hydrogen atom)	4.872
C-H	[CH2]P(C)(=O)c1cccc(NC(C)=O)c1 + [H] (hydrogen atom)	4.461
C-H	CC(=O)Nc1[c]c(P(C)(C)=O)ccc1 + [H] (hydrogen atom)	4.842

**CC(=O)c1cccc(P(C)(C)=O)c1**

bond	radicals formed	bond dissociation enthalpy (eV)
C-C	[CH3] (methyl radical) + CP(C)(=O)c1cccc([C]=O)c1	3.707
C-C	C[C]=O (acetyl radical) + CP(C)(=O)c1c[c]ccc1	4.256
C-P	CC(=O)c1c[c]ccc1 + C[P](C)=O	4.228
C-P	CC(=O)c1cccc([P](C)=O)c1 + [CH3] (methyl radical)	3.715
C-H	[CH2]C(=O)c1cccc(P(C)(C)=O)c1 + [H] (hydrogen atom)	4.185
C-H	CC(=O)c1[c]ccc(P(C)(C)=O)c1 + [H] (hydrogen atom)	4.853
C-H	CC(=O)c1c[c]cc(P(C)(C)=O)c1 + [H] (hydrogen atom)	4.891
C-H	CC(=O)c1cc[c]c(P(C)(C)=O)c1 + [H] (hydrogen atom)	4.840
C-H	[CH2]P(C)(=O)c1cccc(C(C)=O)c1 + [H] (hydrogen atom)	4.462
C-H	CC(=O)c1[c]c(P(C)(C)=O)ccc1 + [H] (hydrogen atom)	4.820

**CC(C)(C)c1cccc(P(C)(C)=O)c1**

bond	radicals formed	bond dissociation enthalpy (eV)
C-C	[CH3] (methyl radical) + C[C](C)c1cccc(P(C)(C)=O)c1	3.291
C-C	C[C](C)C (tert-butyl radical) + CP(C)(=O)c1c[c]ccc1	4.292
C-P	CC(C)(C)c1c[c]ccc1 + C[P](C)=O	4.230
C-P	C[P](=O)c1cccc(C(C)(C)C)c1 + [CH3] (methyl radical)	3.702
C-H	[CH2]C(C)(C)c1cccc(P(C)(C)=O)c1 + [H] (hydrogen atom)	4.437
C-H	CC(C)(C)c1[c]ccc(P(C)(C)=O)c1 + [H] (hydrogen atom)	4.830
C-H	CC(C)(C)c1c[c]cc(P(C)(C)=O)c1 + [H] (hydrogen atom)	4.871
C-H	CC(C)(C)c1cc[c]c(P(C)(C)=O)c1 + [H] (hydrogen atom)	4.848
C-H	[CH2]P(C)(=O)c1cccc(C(C)(C)C)c1 + [H] (hydrogen atom)	4.466
C-H	CC(C)(C)c1[c]c(P(C)(C)=O)ccc1 + [H] (hydrogen atom)	4.785

**CC(C)c1cccc(P(C)(C)=O)c1**

bond	radicals formed	bond dissociation enthalpy (eV)
C-C	[CH3] (methyl radical) + C[CH]c1cccc(P(C)(C)=O)c1	3.329
C-C	C[CH]C (isopropyl radical) + CP(C)(=O)c1c[c]ccc1	4.392
C-P	CC(C)c1c[c]ccc1 + C[P](C)=O	4.225
C-P	CC(C)c1cccc([P](C)=O)c1 + [CH3] (methyl radical)	3.702
C-H	[CH2]C(C)c1cccc(P(C)(C)=O)c1 + [H] (hydrogen atom)	4.418
C-H	C[C](C)c1cccc(P(C)(C)=O)c1 + [H] (hydrogen atom)	3.761
C-H	CC(C)c1[c]ccc(P(C)(C)=O)c1 + [H] (hydrogen atom)	4.867
C-H	CC(C)c1c[c]cc(P(C)(C)=O)c1 + [H] (hydrogen atom)	4.878
C-H	CC(C)c1cc[c]c(P(C)(C)=O)c1 + [H] (hydrogen atom)	4.846
C-H	[CH2]P(C)(=O)c1cccc(C(C)C)c1 + [H] (hydrogen atom)	4.469
C-H	CC(C)c1[c]c(P(C)(C)=O)ccc1 + [H] (hydrogen atom)	4.810

**CCc1cccc(P(C)(C)=O)c1**

bond	radicals formed	bond dissociation enthalpy (eV)
C-C	[CH3] (methyl radical) + [CH2]c1cccc(P(C)(C)=O)c1	3.374
C-C	[CH2]C (ethyl radical) + CP(C)(=O)c1c[c]ccc1	4.447
C-P	CCc1c[c]ccc1 + C[P](C)=O	4.219
C-P	CCc1cccc([P](C)=O)c1 + [CH3] (methyl radical)	3.700
C-H	[CH2]Cc1cccc(P(C)(C)=O)c1 + [H] (hydrogen atom)	4.421
C-H	C[CH]c1cccc(P(C)(C)=O)c1 + [H] (hydrogen atom)	3.793
C-H	CCc1[c]ccc(P(C)(C)=O)c1 + [H] (hydrogen atom)	4.883
C-H	CCc1c[c]cc(P(C)(C)=O)c1 + [H] (hydrogen atom)	4.878
C-H	CCc1cc[c]c(P(C)(C)=O)c1 + [H] (hydrogen atom)	4.844
C-H	[CH2]P(C)(=O)c1cccc(CC)c1 + [H] (hydrogen atom)	4.459
C-H	CCc1[c]c(P(C)(C)=O)ccc1 + [H] (hydrogen atom)	4.830

**COc1ccc(-c2cccc(P(C)(C)=O)c2)cc1**

bond	radicals formed	bond dissociation enthalpy (eV)
C-O	[CH3] (methyl radical) + CP(C)(=O)c1cccc(-c2ccc([O])cc2)c1	2.751
C-O	C[O] (methoxy radical) + CP(C)(=O)c1cccc(-c2cc[c]cc2)c1	4.432
C-C	COc1cc[c]cc1 + CP(C)(=O)c1c[c]ccc1	5.179
C-P	COc1ccc(-c2c[c]ccc2)cc1 + C[P](C)=O	4.225
C-P	COc1ccc(-c2cccc([P](C)=O)c2)cc1 + [CH3] (methyl radical)	3.702
C-H	[CH2]Oc1ccc(-c2cccc(P(C)(C)=O)c2)cc1 + [H] (hydrogen atom)	4.238
C-H	COc1[c]cc(-c2cccc(P(C)(C)=O)c2)cc1 + [H] (hydrogen atom)	4.882
C-H	COc1c[c]c(-c2cccc(P(C)(C)=O)c2)cc1 + [H] (hydrogen atom)	4.877
C-H	COc1ccc(-c2[c]ccc(P(C)(C)=O)c2)cc1 + [H] (hydrogen atom)	4.873
C-H	COc1ccc(-c2c[c]cc(P(C)(C)=O)c2)cc1 + [H] (hydrogen atom)	4.881
C-H	COc1ccc(-c2cc[c]c(P(C)(C)=O)c2)cc1 + [H] (hydrogen atom)	4.849
C-H	[CH2]P(C)(=O)c1cccc(-c2ccc(OC)cc2)c1 + [H] (hydrogen atom)	4.463
C-H	COc1ccc(-c2[c]c(P(C)(C)=O)ccc2)cc1 + [H] (hydrogen atom)	4.824

**COc1cccc(P(C)(C)=O)c1**

bond	radicals formed	bond dissociation enthalpy (eV)
C-O	[CH3] (methyl radical) + CP(C)(=O)c1cccc([O])c1	2.885
C-O	C[O] (methoxy radical) + CP(C)(=O)c1c[c]ccc1	4.453
C-P	COc1c[c]ccc1 + C[P](C)=O	4.240
C-P	COc1cccc([P](C)=O)c1 + [CH3] (methyl radical)	3.702
C-H	[CH2]Oc1cccc(P(C)(C)=O)c1 + [H] (hydrogen atom)	4.261
C-H	COc1[c]ccc(P(C)(C)=O)c1 + [H] (hydrogen atom)	4.918
C-H	COc1c[c]cc(P(C)(C)=O)c1 + [H] (hydrogen atom)	4.881
C-H	COc1cc[c]c(P(C)(C)=O)c1 + [H] (hydrogen atom)	4.880
C-H	[CH2]P(C)(=O)c1cccc(OC)c1 + [H] (hydrogen atom)	4.461
C-H	COc1[c]c(P(C)(C)=O)ccc1 + [H] (hydrogen atom)	4.867

**CP(C)(=O)c1cccc(-c2ccc(Cl)cc2)c1**

bond	radicals formed	bond dissociation enthalpy (eV)
C-P	[CH3] (methyl radical) + C[P](=O)c1cccc(-c2ccc(Cl)cc2)c1	3.706
C-P	C[P](C)=O + Clc1ccc(-c2c[c]ccc2)cc1	4.222
C-C	CP(C)(=O)c1c[c]ccc1 + Clc1cc[c]cc1	5.156
C-Cl	CP(C)(=O)c1cccc(-c2cc[c]cc2)c1 + [Cl] (chlorine atom)	4.215
C-H	[CH2]P(C)(=O)c1cccc(-c2ccc(Cl)cc2)c1 + [H] (hydrogen atom)	4.460
C-H	CP(C)(=O)c1[c]ccc(-c2ccc(Cl)cc2)c1 + [H] (hydrogen atom)	4.851
C-H	CP(C)(=O)c1c[c]cc(-c2ccc(Cl)cc2)c1 + [H] (hydrogen atom)	4.887
C-H	CP(C)(=O)c1cc[c]c(-c2ccc(Cl)cc2)c1 + [H] (hydrogen atom)	4.878
C-H	CP(C)(=O)c1cccc(-c2[c]cc(Cl)cc2)c1 + [H] (hydrogen atom)	4.878
C-H	CP(C)(=O)c1cccc(-c2c[c]c(Cl)cc2)c1 + [H] (hydrogen atom)	4.961
C-H	CP(C)(=O)c1[c]c(-c2ccc(Cl)cc2)ccc1 + [H] (hydrogen atom)	4.830